**Enthalpies of isomers, computed (isolated molecules, 298.15 K)**

C4H5BN4O3 (±2 kJ/mol):

isomer: enthalpy above the lowest of these (kJ/mol)
O/N=C\c1cc(B(O)O)nnn1: 60.8
O/N=C/c1ncnnc1B(O)O: 0.0

C8H12N2O3 (±1 kJ/mol):

CO[C@H]1[C@H](Cc2cnno2)C[C@H]1O: 3.4
CO[C@H]1[C@@H](Cc2cnno2)C[C@@H]1O: 4.0
CO[C@H]1[C@@H](Cc2cnno2)C[C@H]1O: 4.9
CO[C@H]1[C@H](Cc2cnno2)C[C@@H]1O: 0.0

C7H14ClNO (±1.9 kJ/mol):

CC(C)(C)CC(=O)NCCl: 0.0
CC(C)(C)COC(=N)CCl: 70.4
N[C@](O)(CCl)CC1CCC1: 115.7
CC(C)[C@H]1CN(Cl)CCO1: 193.5
OC[C@H]1CCNC[C@H](Cl)C1: 97.7